Electron affinities of radicals (computed, gas phase, 298.15 K, from a machine-learned potential, ±0.5 kcal/mol):

radical: anion, electron affinity (kcal/mol)
O=S(=O)([N]CCO)c1nnsn1: O=S(=O)([N-]CCO)c1nnsn1, 89.8
[O]C(=O)C1CCSCC1: O=C([O-])C1CCSCC1, 82.2
O=C(O)[C]1CCSCC1: O=C(O)[C-]1CCSCC1, 41.8